# Calculated heats of reaction (isolated molecules, 298.15 K, machine-learned potential, ±0.6 kcal/mol)

reaction: type, heat of reaction (kcal/mol)
S=C=NCC1CC1 + ClCl = S=C=NC(Cl)C1CC1 + Cl: chlorination of a saturated carbon, -28.4
S=C=NCC1CC1 + ClCl = S=C=NCC1CC1Cl + Cl: chlorination of a saturated carbon, -27.2
S=C=NCC1CCC1 + ClCl = S=C=NC(Cl)C1CCC1 + Cl: chlorination of a saturated carbon, -29.3
S=C=NCC1CCC1 + C = CC1CCC1 + CN=C=S: exchange of groups with methane, 5.2